Calculated isomers (gas phase, 298.15 K, ±1.5 kJ/mol):

**C5H12N2O2S2**

{"isomer": "N[C@H]1SCCC[C@@H]1S(N)(=O)=O", "relative_enthalpy_kj_per_mol": 0}
{"isomer": "NS(=O)(=O)[C@H]1CNCCCS1", "relative_enthalpy_kj_per_mol": 59}
{"isomer": "CS(=O)(=O)[C@]1(CN)NCCS1", "relative_enthalpy_kj_per_mol": 63}
{"isomer": "CS(=O)(=O)N1CCN(S)CC1", "relative_enthalpy_kj_per_mol": 102}

**C12H17NO2**

{"isomer": "CO/C(CCO)=N/CCc1ccccc1", "relative_enthalpy_kj_per_mol": 0}
{"isomer": "CO/C(CCO)=N\\CCc1ccccc1", "relative_enthalpy_kj_per_mol": 5}